Acidities of O=C(O)CNC(=O)NC(F)F, computed (isolated molecules, 298.15 K, ±0.02 eV):

ion formed: atom, deprotonation enthalpy (eV)
- O=C(O)CNC(=O)[N-]C(F)F: N, 14.132
- O=C([O-])CNC(=O)NC(F)F: O, 14.156
- O=C(O)C[N-]C(=O)NC(F)F: N, 14.326
- O=C(O)[CH-]NC(=O)NC(F)F: C, 14.981